**Enthalpies of isomers, computed (gas phase, 298.15 K)**

**C15H19N3O2 (±0.3 kcal/mol)**

{"isomer": "C#CNC[C@H]1CN[C@@H](OC(=O)c2ccccc2NC)C1", "enthalpy_above_the_lowest_of_these_kcal_per_mol": 0.2}
{"isomer": "C#CNC[C@H]1CN[C@H](OC(=O)c2ccccc2NC)C1", "enthalpy_above_the_lowest_of_these_kcal_per_mol": 0.0}

**C10H14N2O2S (±0.7 kcal/mol)**

{"isomer": "C=CCNS(=O)(=O)c1cccc(CN)c1", "enthalpy_above_the_lowest_of_these_kcal_per_mol": 19.0}
{"isomer": "C=Cc1cccc(S(=O)(=O)NCCN)c1", "enthalpy_above_the_lowest_of_these_kcal_per_mol": 14.1}
{"isomer": "O=S(=O)(NC1CCCC1)c1ccccn1", "enthalpy_above_the_lowest_of_these_kcal_per_mol": 5.3}
{"isomer": "COc1ccc(NC(=S)NCCO)cc1", "enthalpy_above_the_lowest_of_these_kcal_per_mol": 4.5}
{"isomer": "O=C(O[C@H]1CCCNCC1)c1cnsc1", "enthalpy_above_the_lowest_of_these_kcal_per_mol": 0.0}

**C10H15ClO (±0.2 kcal/mol)**

{"isomer": "C=C[C@H](CCl)C[C@@H](C=C)[C@H]1CO1", "enthalpy_above_the_lowest_of_these_kcal_per_mol": 0.8}
{"isomer": "C=C[C@H](CCl)C[C@@H](C=C)[C@@H]1CO1", "enthalpy_above_the_lowest_of_these_kcal_per_mol": 0.1}
{"isomer": "C=C[C@H](CCl)C[C@H](C=C)[C@H]1CO1", "enthalpy_above_the_lowest_of_these_kcal_per_mol": 0.1}
{"isomer": "C=C[C@H](CCl)C[C@H](C=C)[C@@H]1CO1", "enthalpy_above_the_lowest_of_these_kcal_per_mol": 0.0}

**C13H15NO (±0.2 kcal/mol)**

{"isomer": "CC(=O)N/C=C/C=C\\Cc1ccccc1", "enthalpy_above_the_lowest_of_these_kcal_per_mol": 1.0}
{"isomer": "CC(=O)N/C=C\\C=C\\Cc1ccccc1", "enthalpy_above_the_lowest_of_these_kcal_per_mol": 0.6}
{"isomer": "CC(=O)N/C=C/C=C/Cc1ccccc1", "enthalpy_above_the_lowest_of_these_kcal_per_mol": 0.0}
{"isomer": "CC(=O)N/C=C\\C=C/Cc1ccccc1", "enthalpy_above_the_lowest_of_these_kcal_per_mol": 0.0}

**C4H9N3O3 (±0.2 kcal/mol)**

{"isomer": "CO/C(C[N+](=O)[O-])=N\\CN", "enthalpy_above_the_lowest_of_these_kcal_per_mol": 3.6}
{"isomer": "CO/C(C[N+](=O)[O-])=N/CN", "enthalpy_above_the_lowest_of_these_kcal_per_mol": 0.0}

**C11H12O (±0.2 kcal/mol)**

{"isomer": "C=CC/C(O)=C\\c1ccccc1", "enthalpy_above_the_lowest_of_these_kcal_per_mol": 1.7}
{"isomer": "C=CC/C(O)=C/c1ccccc1", "enthalpy_above_the_lowest_of_these_kcal_per_mol": 0.0}